Geometry, computed (isolated molecules, Å, at the energy minimum)

42
C12H22N2O5S
S -1.688 2.676 -0.346
O -1.604 -4.685 -2.579
C 0.689 0.323 0.101
N -0.094 -0.671 -0.134
H -2.927 0.335 2.253
N 0.181 1.215 1.057
C -0.134 2.552 0.586
H 3.991 -0.392 -0.589
O -1.161 -3.030 -0.386
H -2.334 -0.058 0.638
H -0.556 -0.282 2.289
C 2.953 -0.686 -0.434
H -3.471 3.951 1.645
H 2.962 1.289 1.380
H -3.764 2.616 2.771
C -2.801 2.022 0.939
C -0.225 -2.731 -1.086
H 1.406 1.999 -2.005
O -0.118 -5.540 -1.022
H -2.145 3.283 2.590
H -0.631 -5.122 -0.320
O 0.314 -3.492 -2.030
H -0.170 3.215 1.450
H 3.848 1.730 -0.082
H 2.403 2.612 0.365
H -2.092 -4.237 -1.878
H -3.734 1.851 0.401
C -0.850 0.717 1.977
C 2.085 0.588 -0.481
H 2.687 -1.406 -1.197
H 2.943 1.205 -2.360
C 1.950 1.057 -1.934
H 0.624 2.919 -0.097
O 0.474 -1.591 -1.056
H 0.264 -5.272 -2.960
H 1.425 0.315 -2.532
H -0.802 1.371 2.852
C -2.280 0.675 1.439
H 2.886 -1.171 0.541
C -3.057 3.030 2.050
C 2.853 1.625 0.349
C -0.303 -4.806 -2.166
SMILES: C[C@@H]1CCN(/C(=N/OC(=O)OC(O)O)C(C)(C)C)CS1